A relaxed molecule: calculated positions (Å); atoms in the order of the SMILES, hydrogens last

31
C15H13FO2
O 1.114 -2.813 1.194
C 1.336 -1.913 0.409
C 1.952 -0.606 0.846
C 0.884 0.320 1.389
C 0.089 -0.077 2.465
C -0.921 0.748 2.943
C -1.121 1.973 2.331
F -2.103 2.771 2.783
C -0.347 2.402 1.270
C 0.658 1.562 0.802
C 0.952 -2.092 -1.058
O 0.336 -3.336 -1.233
C 0.064 -0.955 -1.505
C 0.537 0.014 -2.383
C -0.270 1.090 -2.745
C -1.554 1.198 -2.226
C -2.035 0.222 -1.355
C -1.231 -0.851 -1.000
H 2.687 -0.835 1.617
H 2.455 -0.129 0.006
H 0.251 -1.044 2.920
H -1.550 0.454 3.771
H -0.538 3.363 0.818
H 1.258 1.873 -0.042
H 1.889 -2.045 -1.631
H 0.392 -3.779 -0.374
H 1.535 -0.076 -2.793
H 0.101 1.835 -3.435
H -2.183 2.032 -2.505
H -3.035 0.303 -0.952
H -1.600 -1.612 -0.326

SMILES: O=C(Cc1ccc(F)cc1)[C@@H](O)c1ccccc1